Calculated conformers (isolated molecules, atoms numbered as in the SMILES, hydrogens last, from a machine-learned potential, ±0.1 kcal/mol):

NC(=O)[C@@H]1CCC[C@H]2CCC[C@@H]2C1:

conformer  shape                                  energy above the lowest (kcal/mol)
1          H14-N1-C2-O3 -176°; N1-C2-C4-C5 -112°  0.00
2          H14-N1-C2-O3 173°; N1-C2-C4-C5 -158°   0.43
3          H14-N1-C2-O3 -2°; N1-C2-C4-C5 -110°    0.67
4          H14-N1-C2-O3 171°; N1-C2-C4-C5 30°     0.79
5          H14-N1-C2-O3 178°; N1-C2-C4-C5 26°     1.31

NC(=O)[C@@H]1CCC[C@@H]2CCCC[C@@H]2[C@@H](C=O)C1:

conformer  shape                                                                                             energy above the lowest (kcal/mol)
1          H18-N1-C2-O3 7°; N1-C2-C4-C5 -136°; C13-C14-C15-O16 27°; C7 on C8 equatorial; C14 on C13 axial    0.00
2          H18-N1-C2-O3 4°; N1-C2-C4-C5 -92°; C13-C14-C15-O16 3°; C7 on C8 axial; C14 on C13 equatorial      0.87
3          H18-N1-C2-O3 176°; N1-C2-C4-C5 37°; C13-C14-C15-O16 -127°; C7 on C8 equatorial; C14 on C13 axial  1.67

NC(=O)[C@@H]1CCC[C@@H]2CCCC[C@@H]2[C@H](C=O)C1:

conformer  shape                                                                                              energy above the lowest (kcal/mol)
1          H18-N1-C2-O3 11°; N1-C2-C4-C5 -167°; C13-C14-C15-O16 -148°; C7 on C8 axial; C14 on C13 equatorial  0.00
2          H18-N1-C2-O3 -8°; N1-C2-C4-C5 98°; C13-C14-C15-O16 -122°; C7 on C8 axial; C14 on C13 equatorial    1.31
3          H18-N1-C2-O3 180°; N1-C2-C4-C5 -112°; C13-C14-C15-O16 5°; C7 on C8 axial; C14 on C13 equatorial    1.48
4          H18-N1-C2-O3 6°; N1-C2-C4-C5 -138°; C13-C14-C15-O16 114°; C7 on C8 equatorial; C14 on C13 axial    3.47

NC(=O)[C@@H]1CCC[C@@H]2CCCC[C@H]2[C@@H](C=O)C1:

conformer  shape                                                                                                                                    energy above the lowest (kcal/mol)
1          H18-N1-C2-O3 2°; N1-C2-C4-C5 155°; C13-C14-C15-O16 146°; C7 on C8 equatorial; C14 on C13 equatorial; hydrogen bond N1-H···O16 2.13 Å     0.00
2          H18-N1-C2-O3 -178°; N1-C2-C4-C5 123°; C13-C14-C15-O16 139°; C7 on C8 equatorial; C14 on C13 equatorial; hydrogen bond N1-H···O16 1.99 Å  1.17
3          H18-N1-C2-O3 -180°; N1-C2-C4-C5 -95°; C13-C14-C15-O16 -28°; C7 on C8 equatorial; C14 on C13 equatorial                                   3.64